Computed effects of one substituent (isolated molecules, 298.15 K, machine-learned potential, ±2 kJ/mol)

Bond dissociation enthalpy:

substituent: molecule; product; bond dissociation enthalpy (kJ/mol)
nitro: CS(=O)(=O)N(C(=O)O)[N+](=O)[O-]; CS(=O)(=O)N([C]=O)[N+](=O)[O-] + [OH]; 447.2
4-aminophenyl: CS(=O)(=O)N(C(=O)O)c1ccc(N)cc1; CS(=O)(=O)N([C]=O)c1ccc(N)cc1 + [OH]; 451.6
aminomethyl: CS(=O)(=O)N(CN)C(=O)O; CS(=O)(=O)N([C]=O)CN + [OH]; 456.6
H: CS(=O)(=O)NC(=O)O; CS(=O)(=O)N[C]=O + [OH]; 457.7
acetamido: CC(=O)NN(C(=O)O)S(C)(=O)=O; CC(=O)NN([C]=O)S(C)(=O)=O + [OH]; 458.3
amino: CS(=O)(=O)N(N)C(=O)O; CS(=O)(=O)N(N)[C]=O + [OH]; 461.5

Deprotonation enthalpy:

substituent: molecule; product; deprotonation enthalpy (kJ/mol)
nitro: O=C(O)CC#CC[N+](=O)[O-]; O=C(O)[CH-]C#CC[N+](=O)[O-]; 1413.9
chloro: O=C(O)CC#CCCl; O=C(O)[CH-]C#CCCl; 1432.1
acetamido: CC(=O)NCC#CCC(=O)O; CC(=O)NCC#C[CH-]C(=O)O; 1437.5
hydroxy: O=C(O)CC#CCO; O=C(O)[CH-]C#CCO; 1439.4
acetoxy: CC(=O)OCC#CCC(=O)O; CC(=O)OCC#C[CH-]C(=O)O; 1445.7
acetyl: CC(=O)CC#CCC(=O)O; CC(=O)CC#C[CH-]C(=O)O; 1447.9
methoxycarbonyl: COC(=O)CC#CCC(=O)O; COC(=O)CC#C[CH-]C(=O)O; 1458.3
dimethylamino: CN(C)CC#CCC(=O)O; CN(C)CC#C[CH-]C(=O)O; 1462.9
tert-butyl: CC(C)(C)CC#CCC(=O)O; CC(C)(C)CC#C[CH-]C(=O)O; 1469.1
vinyl: C=CCC#CCC(=O)O; C=CCC#C[CH-]C(=O)O; 1471.1
isopropyl: CC(C)CC#CCC(=O)O; CC(C)CC#C[CH-]C(=O)O; 1474.1
methyl: CCC#CCC(=O)O; CCC#C[CH-]C(=O)O; 1479.4

Proton affinity:

substituent: molecule; product; proton affinity (kJ/mol)
trifluoromethyl: FC(F)(F)COCOCCCl; FC(F)(F)COC[OH+]CCCl; 803.8
bromo: ClCCOCOCBr; ClCC[OH+]COCBr; 807.9
H: COCOCCCl; COC[OH+]CCCl; 812.2
trimethylsilyl: C[Si](C)(C)COCOCCCl; C[Si](C)(C)COC[OH+]CCCl; 815.2
2-thienyl: ClCCOCOCc1cccs1; ClCC[OH+]COCc1cccs1; 837.8
phenoxy: ClCCOCOCOc1ccccc1; ClCC[OH+]COCOc1ccccc1; 841.5
4-methoxyphenyl: COc1ccc(COCOCCCl)cc1; COc1ccc(COC[OH+]CCCl)cc1; 849.5